## Bond lengths and angles of CS(=O)(=O)NCO, computed (gas phase, atoms numbered as in the SMILES, hydrogens last)

| bond | length (Å) |
| --- | --- |
| C1-S2 | 1.759 |
| S2=O3 | 1.426 |
| S2=O4 | 1.435 |
| S2-N5 | 1.642 |
| N5-C6 | 1.456 |
| C6-O7 | 1.397 |

| angle | value (degrees) |
| --- | --- |
| C1-S2-O3 | 108.6 |
| C1-S2-O4 | 106.9 |
| C1-S2-N5 | 103.2 |
| O3-S2-O4 | 121.0 |
| O3-S2-N5 | 107.0 |
| O4-S2-N5 | 108.6 |
| S2-N5-C6 | 117.2 |
| N5-C6-O7 | 114.3 |